## Isomers (calculated, isolated molecules, 298.15 K)

### C13H18O3S2 (±0.3 kcal/mol)

| isomer | enthalpy above the lowest of these (kcal/mol) |
| --- | --- |
| C#CC(=O)[C@@]1([C@@H](O)[C@@H]2CCCS2)CSCO[C@H]1C | 0.0 |
| C#CC(=O)[C@@]1([C@@H](O)[C@H]2CCCS2)CSCO[C@H]1C | 0.1 |
| C#CC(=O)[C@@]1([C@@H](O)[C@H]2CCCS2)CSCO[C@@H]1C | 0.1 |
| C#CC(=O)[C@@]1([C@@H](O)[C@@H]2CCCS2)CSCO[C@@H]1C | 1.9 |

### C11H13FO2 (±0.2 kcal/mol)

| isomer | enthalpy above the lowest of these (kcal/mol) |
| --- | --- |
| COc1ccc(C/C(O)=C/CF)cc1 | 0.0 |
| COc1ccc(C/C(O)=C\CF)cc1 | 1.8 |

### C7H9NO2 (±0.2 kcal/mol)

| isomer | enthalpy above the lowest of these (kcal/mol) |
| --- | --- |
| CO[C@@H](C=O)/C=C/CC#N | 0.0 |
| CO[C@@H](C=O)/C=C\CC#N | 1.1 |

### C10H13NO (±0.5 kcal/mol)

| isomer | enthalpy above the lowest of these (kcal/mol) |
| --- | --- |
| CC(=O)C(C)(C)c1ccncc1 | 0.0 |
| Nc1ccc(CCCC=O)cc1 | 1.2 |
| OCCc1cncc2c1CCC2 | 1.3 |
| CC(=O)c1ccccc1N(C)C | 10.9 |
| COCC(=N)c1ccc(C)cc1 | 15.9 |
| CN(C)[C@@H](C=O)c1ccccc1 | 18.5 |
| O[C@@H](CC1CC1)c1ccncc1 | 24.7 |
| NC/C=C/COc1ccccc1 | 26.1 |

### C11H17NO6 (±0.8 kcal/mol)

| isomer | enthalpy above the lowest of these (kcal/mol) |
| --- | --- |
| CC(=O)N[C@@H]1C[C@@H](C[C@H](O)C(=O)O)C[C@H]1C(=O)O | 0.0 |
| CN[C@@H]1[C@@H](O)[C@H](C(=O)OC)[C@@H](C=O)[C@H](C=O)[C@@H]1O | 53.2 |

### C13H10F3N (±0.7 kcal/mol)

| isomer | enthalpy above the lowest of these (kcal/mol) |
| --- | --- |
| Nc1cc(-c2ccccc2)cc(C(F)(F)F)c1 | 0.0 |
| FC(F)(F)c1ccc(Cc2ccccc2)nc1 | 9.0 |
| FC(F)(F)c1cccnc1Cc1ccccc1 | 10.2 |
| FC(F)(F)c1cncc(Cc2ccccc2)c1 | 10.9 |
| N#C/C=C\[C@@H]1C[C@@H]1c1ccc(C(F)(F)F)cc1 | 42.0 |

### C2H3ClO2 (±0.15 kcal/mol)

| isomer | enthalpy above the lowest of these (kcal/mol) |
| --- | --- |
| [O-]/[O+]=C\CCl | 0.0 |
| [O-]/[O+]=C/CCl | 4.3 |

### C10H8ClNO3 (±0.2 kcal/mol)

| isomer | enthalpy above the lowest of these (kcal/mol) |
| --- | --- |
| O=C(/C=C/[N+](=O)[O-])Cc1ccc(Cl)cc1 | 0.0 |
| O=C(/C=C\[N+](=O)[O-])Cc1ccc(Cl)cc1 | 2.7 |